## Calculated reaction enthalpies from bond strengths (gas phase, 298.15 K, bond dissociation enthalpies in kcal/mol, ±0.5 kcal/mol)

OC(F)Cl + S -> OC(F)S + Cl
Broken: C-Cl in OC(F)Cl 85.6, S-H in S 90.9
Formed: C-S in OC(F)S 74.0, Cl-H in Cl 103.0
ΔH = 176.5 - 177.0 = -0.5 kcal/mol

CC(=O)C=CP(C)(C)=O + S -> CC(=O)S + C=CP(C)(C)=O
Broken: C-C in CC(=O)C=CP(C)(C)=O 94.3, S-H in S 90.9
Formed: C-S in CC(=O)S 74.1, C-H in C=CP(C)(C)=O 109.9
ΔH = 185.2 - 184.0 = 1.2 kcal/mol